Electron affinities of radicals, calculated (isolated molecules, 298.15 K, ±0.02 eV):

radical: anion, electron affinity (eV)
[CH2]S(=O)(=O)C=CSC(Cl)C=C: C=CC(Cl)SC=CS([CH2-])(=O)=O, 2.556